Bond dissociation enthalpy by substituent, calculated (gas phase, 298.15 K, from a machine-learned potential, ±0.5 kcal/mol)

substituent      molecule                       product                                bond dissociation enthalpy (kcal/mol)
hydroxy          CC(=O)Nc1cnc(O)cn1             CC(=O)Nc1cnc(O)[c]n1 + [H]             108.8
carboxy          CC(=O)Nc1cnc(C(=O)O)cn1        CC(=O)Nc1cnc(C(=O)O)[c]n1 + [H]        110.5
ethyl            CCc1cnc(NC(C)=O)cn1            CCc1[c]nc(NC(C)=O)cn1 + [H]            107.6
aminomethyl      CC(=O)Nc1cnc(CN)cn1            CC(=O)Nc1cnc(CN)[c]n1 + [H]            107.8
methoxy          COc1cnc(NC(C)=O)cn1            COc1[c]nc(NC(C)=O)cn1 + [H]            108.4
formyl           CC(=O)Nc1cnc(C=O)cn1           CC(=O)Nc1cnc(C=O)[c]n1 + [H]           109.7
nitro            CC(=O)Nc1cnc([N+](=O)[O-])cn1  CC(=O)Nc1cnc([N+](=O)[O-])[c]n1 + [H]  110.0
H                CC(=O)Nc1cnccn1                CC(=O)Nc1cnc[c]n1 + [H]                108.0
methoxycarbonyl  COC(=O)c1cnc(NC(C)=O)cn1       COC(=O)c1[c]nc(NC(C)=O)cn1 + [H]       109.6
vinyl            C=Cc1cnc(NC(C)=O)cn1           C=Cc1[c]nc(NC(C)=O)cn1 + [H]           107.3
isopropyl        CC(=O)Nc1cnc(C(C)C)cn1         CC(=O)Nc1cnc(C(C)C)[c]n1 + [H]         107.7
bromo            CC(=O)Nc1cnc(Br)cn1            CC(=O)Nc1cnc(Br)[c]n1 + [H]            109.3
dimethylamino    CC(=O)Nc1cnc(N(C)C)cn1         CC(=O)Nc1cnc(N(C)C)[c]n1 + [H]         105.0
cyclopropyl      CC(=O)Nc1cnc(C2CC2)cn1         CC(=O)Nc1cnc(C2CC2)[c]n1 + [H]         107.7
hydroxymethyl    CC(=O)Nc1cnc(CO)cn1            CC(=O)Nc1cnc(CO)[c]n1 + [H]            107.6
mercapto         CC(=O)Nc1cnc(S)cn1             CC(=O)Nc1cnc(S)[c]n1 + [H]             108.0
amino            CC(=O)Nc1cnc(N)cn1             CC(=O)Nc1cnc(N)[c]n1 + [H]             106.7
benzyl           CC(=O)Nc1cnc(Cc2ccccc2)cn1     CC(=O)Nc1cnc(Cc2ccccc2)[c]n1 + [H]     107.7
phenyl           CC(=O)Nc1cnc(-c2ccccc2)cn1     CC(=O)Nc1cnc(-c2ccccc2)[c]n1 + [H]     106.2
fluoro           CC(=O)Nc1cnc(F)cn1             CC(=O)Nc1cnc(F)[c]n1 + [H]             109.0